# Enthalpies of homolysis, calculated (gas phase, 298.15 K, from a machine-learned potential, ±0.02 eV)

## C#CC1CCCCC1C=O

bond: radicals formed | enthalpy of homolysis (eV)
- C-C: C#CC1[CH]CCCC1 + [CH]=O | 3.604
- C-H: C#C[C]1CCCCC1C=O + [H] | 3.784
- C-H: C#CC1CCCC[C]1C=O + [H] | 3.808
- C-H: C#CC1CCCCC1[C]=O + [H] | 3.869
- C-H: C#CC1CC[CH]CC1C=O + [H] | 4.295
- C-H: C#CC1CCC[CH]C1C=O + [H] | 4.312
- C-H: C#CC1C[CH]CCC1C=O + [H] | 4.322
- C-H: C#CC1[CH]CCCC1C=O + [H] | 4.347
- C-C: [C]#C + O=CC1[CH]CCCC1 | 5.385
- C-H: [C]#CC1CCCCC1C=O + [H] | 5.758

## C#CC1CCCCC1CO

- C-H: C#C[C]1CCCCC1CO + [H] | 3.747
- C-C: C#CC1[CH]CCCC1 + [CH2]O | 3.785
- C-H: C#CC1CCCCC1[CH]O + [H] | 4.079
- C-O: C#CC1CCCCC1[CH2] + [OH] | 4.103
- C-H: C#CC1CCCC[C]1CO + [H] | 4.272
- C-H: C#CC1C[CH]CCC1CO + [H] | 4.298
- C-H: C#CC1CC[CH]CC1CO + [H] | 4.300
- C-H: C#CC1CCC[CH]C1CO + [H] | 4.303
- C-H: C#CC1[CH]CCCC1CO + [H] | 4.337
- O-H: C#CC1CCCCC1C[O] + [H] | 4.541
- C-C: [C]#C + OCC1[CH]CCCC1 | 5.427
- C-H: [C]#CC1CCCCC1CO + [H] | 5.746

## C#CC1CCCCC1Cl

- C-Cl: C#CC1[CH]CCCC1 + [Cl] | 3.728
- C-H: C#C[C]1CCCCC1Cl + [H] | 3.775
- C-H: C#CC1CCCC[C]1Cl + [H] | 4.221
- C-H: C#CC1CCC[CH]C1Cl + [H] | 4.268
- C-H: C#CC1C[CH]CCC1Cl + [H] | 4.312
- C-H: C#CC1CC[CH]CC1Cl + [H] | 4.316
- C-H: C#CC1[CH]CCCC1Cl + [H] | 4.349
- C-C: [C]#C + ClC1[CH]CCCC1 | 5.312
- C-H: [C]#CC1CCCCC1Cl + [H] | 5.774

## C#CC1CCCCC1F

- C-H: C#C[C]1CCCCC1F + [H] | 3.834
- C-H: C#CC1CC[CH]CC1F + [H] | 4.314
- C-H: C#CC1CCCC[C]1F + [H] | 4.318
- C-H: C#CC1C[CH]CCC1F + [H] | 4.319
- C-H: C#CC1CCC[CH]C1F + [H] | 4.352
- C-H: C#CC1[CH]CCCC1F + [H] | 4.358
- C-F: C#CC1[CH]CCCC1 + [F] | 5.012
- C-C: [C]#C + FC1[CH]CCCC1 | 5.408
- C-H: [C]#CC1CCCCC1F + [H] | 5.774

## C#CC1CCCCC1O

- C-H: C#C[C]1CCCCC1O + [H] | 3.860
- C-H: C#CC1CCCC[C]1O + [H] | 4.112
- C-O: C#CC1[CH]CCCC1 + [OH] | 4.258
- C-H: C#CC1CC[CH]CC1O + [H] | 4.298
- C-H: C#CC1C[CH]CCC1O + [H] | 4.304
- C-H: C#CC1[CH]CCCC1O + [H] | 4.330
- C-H: C#CC1CCC[CH]C1O + [H] | 4.345
- O-H: C#CC1CCCCC1[O] + [H] | 4.661
- C-C: [C]#C + OC1[CH]CCCC1 | 5.482
- C-H: [C]#CC1CCCCC1O + [H] | 5.761

## C#CC1CCCCC1S

- C-S: C#CC1[CH]CCCC1 + [SH] | 3.288
- C-H: C#C[C]1CCCCC1S + [H] | 3.794
- S-H: C#CC1CCCCC1[S] + [H] | 3.836
- C-H: C#CC1CCCC[C]1S + [H] | 4.079
- C-H: C#CC1CC[CH]CC1S + [H] | 4.292
- C-H: C#CC1C[CH]CCC1S + [H] | 4.305
- C-H: C#CC1CCC[CH]C1S + [H] | 4.314
- C-H: C#CC1[CH]CCCC1S + [H] | 4.332
- C-C: [C]#C + SC1[CH]CCCC1 | 5.381
- C-H: [C]#CC1CCCCC1S + [H] | 5.766

## C#CC1CCCCC1S(C)(=O)=O

- C-S: C#CC1CCCCC1[S](=O)=O + [CH3] | 3.056
- C-S: C#CC1[CH]CCCC1 + C[S](=O)=O | 3.117
- C-H: C#C[C]1CCCCC1S(C)(=O)=O + [H] | 3.870
- C-H: C#CC1CCCC[C]1S(C)(=O)=O + [H] | 4.214
- C-H: C#CC1CC[CH]CC1S(C)(=O)=O + [H] | 4.309
- C-H: C#CC1C[CH]CCC1S(C)(=O)=O + [H] | 4.316
- C-H: C#CC1CCC[CH]C1S(C)(=O)=O + [H] | 4.347
- C-H: C#CC1[CH]CCCC1S(C)(=O)=O + [H] | 4.353
- C-H: C#CC1CCCCC1S([CH2])(=O)=O + [H] | 4.517
- C-C: [C]#C + CS(=O)(=O)C1[CH]CCCC1 | 5.368
- C-H: [C]#CC1CCCCC1S(C)(=O)=O + [H] | 5.771

## C#CC1CCCCC1SC

- C-S: C#CC1[CH]CCCC1 + C[S] | 3.140
- C-S: C#CC1CCCCC1[S] + [CH3] | 3.178
- C-H: C#C[C]1CCCCC1SC + [H] | 3.691
- C-H: C#CC1CCCC[C]1SC + [H] | 4.002
- C-H: C#CC1CCCCC1S[CH2] + [H] | 4.050
- C-H: C#CC1CC[CH]CC1SC + [H] | 4.296
- C-H: C#CC1C[CH]CCC1SC + [H] | 4.304
- C-H: C#CC1CCC[CH]C1SC + [H] | 4.311
- C-H: C#CC1[CH]CCCC1SC + [H] | 4.329
- C-C: [C]#C + CSC1[CH]CCCC1 | 5.338
- C-H: [C]#CC1CCCCC1SC + [H] | 5.757